## Effects of one substituent (calculated, isolated molecules, 298.15 K, ±2 kJ/mol)

### Bond dissociation enthalpy

{"substituent": "ethyl", "molecule": "CCCNC(=O)NCS(C)(=O)=O", "product": "CCCN[C]=O + CS(=O)(=O)C[NH]", "bond_dissociation_enthalpy_kj_per_mol": 403}
{"substituent": "H", "molecule": "CNC(=O)NCS(C)(=O)=O", "product": "CN[C]=O + CS(=O)(=O)C[NH]", "bond_dissociation_enthalpy_kj_per_mol": 403}
{"substituent": "isopropyl", "molecule": "CC(C)CNC(=O)NCS(C)(=O)=O", "product": "CC(C)CN[C]=O + CS(=O)(=O)C[NH]", "bond_dissociation_enthalpy_kj_per_mol": 403}
{"substituent": "ethynyl", "molecule": "C#CCNC(=O)NCS(C)(=O)=O", "product": "C#CCN[C]=O + CS(=O)(=O)C[NH]", "bond_dissociation_enthalpy_kj_per_mol": 404}
{"substituent": "methoxycarbonyl", "molecule": "COC(=O)CNC(=O)NCS(C)(=O)=O", "product": "COC(=O)CN[C]=O + CS(=O)(=O)C[NH]", "bond_dissociation_enthalpy_kj_per_mol": 404}
{"substituent": "cyclopropyl", "molecule": "CS(=O)(=O)CNC(=O)NCC1CC1", "product": "CS(=O)(=O)C[NH] + O=[C]NCC1CC1", "bond_dissociation_enthalpy_kj_per_mol": 404}
{"substituent": "methyl", "molecule": "CCNC(=O)NCS(C)(=O)=O", "product": "CCN[C]=O + CS(=O)(=O)C[NH]", "bond_dissociation_enthalpy_kj_per_mol": 404}
{"substituent": "vinyl", "molecule": "C=CCNC(=O)NCS(C)(=O)=O", "product": "C=CCN[C]=O + CS(=O)(=O)C[NH]", "bond_dissociation_enthalpy_kj_per_mol": 404}
{"substituent": "tert-butyl", "molecule": "CC(C)(C)CNC(=O)NCS(C)(=O)=O", "product": "CC(C)(C)CN[C]=O + CS(=O)(=O)C[NH]", "bond_dissociation_enthalpy_kj_per_mol": 405}
{"substituent": "methylthio", "molecule": "CSCNC(=O)NCS(C)(=O)=O", "product": "CSCN[C]=O + CS(=O)(=O)C[NH]", "bond_dissociation_enthalpy_kj_per_mol": 405}
{"substituent": "amino", "molecule": "CS(=O)(=O)CNC(=O)NCN", "product": "CS(=O)(=O)C[NH] + NCN[C]=O", "bond_dissociation_enthalpy_kj_per_mol": 405}
{"substituent": "phenyl", "molecule": "CS(=O)(=O)CNC(=O)NCc1ccccc1", "product": "CS(=O)(=O)C[NH] + O=[C]NCc1ccccc1", "bond_dissociation_enthalpy_kj_per_mol": 405}
{"substituent": "carbamoyl", "molecule": "CS(=O)(=O)CNC(=O)NCC(N)=O", "product": "CS(=O)(=O)C[NH] + NC(=O)CN[C]=O", "bond_dissociation_enthalpy_kj_per_mol": 406}
{"substituent": "carboxy", "molecule": "CS(=O)(=O)CNC(=O)NCC(=O)O", "product": "CS(=O)(=O)C[NH] + O=[C]NCC(=O)O", "bond_dissociation_enthalpy_kj_per_mol": 407}
{"substituent": "formyl", "molecule": "CS(=O)(=O)CNC(=O)NCC=O", "product": "CS(=O)(=O)C[NH] + O=[C]NCC=O", "bond_dissociation_enthalpy_kj_per_mol": 407}
{"substituent": "acetyl", "molecule": "CC(=O)CNC(=O)NCS(C)(=O)=O", "product": "CC(=O)CN[C]=O + CS(=O)(=O)C[NH]", "bond_dissociation_enthalpy_kj_per_mol": 407}
{"substituent": "benzyl", "molecule": "CS(=O)(=O)CNC(=O)NCCc1ccccc1", "product": "CS(=O)(=O)C[NH] + O=[C]NCCc1ccccc1", "bond_dissociation_enthalpy_kj_per_mol": 408}
{"substituent": "methoxy", "molecule": "COCNC(=O)NCS(C)(=O)=O", "product": "COCN[C]=O + CS(=O)(=O)C[NH]", "bond_dissociation_enthalpy_kj_per_mol": 408}
{"substituent": "fluoro", "molecule": "CS(=O)(=O)CNC(=O)NCF", "product": "CS(=O)(=O)C[NH] + O=[C]NCF", "bond_dissociation_enthalpy_kj_per_mol": 409}
{"substituent": "trifluoromethyl", "molecule": "CS(=O)(=O)CNC(=O)NCC(F)(F)F", "product": "CS(=O)(=O)C[NH] + O=[C]NCC(F)(F)F", "bond_dissociation_enthalpy_kj_per_mol": 409}
{"substituent": "cyano", "molecule": "CS(=O)(=O)CNC(=O)NCC#N", "product": "CS(=O)(=O)C[NH] + N#CCN[C]=O", "bond_dissociation_enthalpy_kj_per_mol": 409}
{"substituent": "acetoxy", "molecule": "CC(=O)OCNC(=O)NCS(C)(=O)=O", "product": "CC(=O)OCN[C]=O + CS(=O)(=O)C[NH]", "bond_dissociation_enthalpy_kj_per_mol": 409}
{"substituent": "mercapto", "molecule": "CS(=O)(=O)CNC(=O)NCS", "product": "CS(=O)(=O)C[NH] + O=[C]NCS", "bond_dissociation_enthalpy_kj_per_mol": 410}
{"substituent": "chloro", "molecule": "CS(=O)(=O)CNC(=O)NCCl", "product": "CS(=O)(=O)C[NH] + O=[C]NCCl", "bond_dissociation_enthalpy_kj_per_mol": 411}
{"substituent": "methylsulfonyl", "molecule": "CS(=O)(=O)CNC(=O)NCS(C)(=O)=O", "product": "CS(=O)(=O)C[NH] + CS(=O)(=O)CN[C]=O", "bond_dissociation_enthalpy_kj_per_mol": 411}
{"substituent": "hydroxy", "molecule": "CS(=O)(=O)CNC(=O)NCO", "product": "CS(=O)(=O)C[NH] + O=[C]NCO", "bond_dissociation_enthalpy_kj_per_mol": 412}
{"substituent": "dimethylamino", "molecule": "CN(C)CNC(=O)NCS(C)(=O)=O", "product": "CN(C)CN[C]=O + CS(=O)(=O)C[NH]", "bond_dissociation_enthalpy_kj_per_mol": 412}
{"substituent": "aminomethyl", "molecule": "CS(=O)(=O)CNC(=O)NCCN", "product": "CS(=O)(=O)C[NH] + NCCN[C]=O", "bond_dissociation_enthalpy_kj_per_mol": 412}
{"substituent": "bromo", "molecule": "CS(=O)(=O)CNC(=O)NCBr", "product": "CS(=O)(=O)C[NH] + O=[C]NCBr", "bond_dissociation_enthalpy_kj_per_mol": 413}
{"substituent": "acetamido", "molecule": "CC(=O)NCNC(=O)NCS(C)(=O)=O", "product": "CC(=O)NCN[C]=O + CS(=O)(=O)C[NH]", "bond_dissociation_enthalpy_kj_per_mol": 415}
{"substituent": "hydroxymethyl", "molecule": "CS(=O)(=O)CNC(=O)NCCO", "product": "CS(=O)(=O)C[NH] + O=[C]NCCO", "bond_dissociation_enthalpy_kj_per_mol": 416}
{"substituent": "nitro", "molecule": "CS(=O)(=O)CNC(=O)NC[N+](=O)[O-]", "product": "CS(=O)(=O)C[NH] + O=[C]NC[N+](=O)[O-]", "bond_dissociation_enthalpy_kj_per_mol": 420}

{"substituent": "phenyl", "molecule": "O=C(O)CCC(=O)Cc1ccccc1", "product": "O=[C]CCC(=O)O + [CH2]c1ccccc1", "bond_dissociation_enthalpy_kj_per_mol": 307}
{"substituent": "oxiranyl", "molecule": "O=C(O)CCC(=O)CC1CO1", "product": "O=[C]CCC(=O)O + [CH2]C1CO1", "bond_dissociation_enthalpy_kj_per_mol": 346}
{"substituent": "hydroxy", "molecule": "O=C(O)CCC(=O)CO", "product": "O=[C]CCC(=O)O + [CH2]O", "bond_dissociation_enthalpy_kj_per_mol": 351}
{"substituent": "benzyl", "molecule": "O=C(O)CCC(=O)CCc1ccccc1", "product": "O=[C]CCC(=O)O + [CH2]Cc1ccccc1", "bond_dissociation_enthalpy_kj_per_mol": 359}
{"substituent": "H", "molecule": "CC(=O)CCC(=O)O", "product": "[CH3] + O=[C]CCC(=O)O", "bond_dissociation_enthalpy_kj_per_mol": 360}
{"substituent": "hydroxymethyl", "molecule": "O=C(O)CCC(=O)CCO", "product": "O=[C]CCC(=O)O + [CH2]CO", "bond_dissociation_enthalpy_kj_per_mol": 363}
{"substituent": "carboxymethyl", "molecule": "O=C(O)CCC(=O)CCC(=O)O", "product": "[CH2]CC(=O)O + O=[C]CCC(=O)O", "bond_dissociation_enthalpy_kj_per_mol": 366}

### Deprotonation enthalpy

{"substituent": "nitro", "molecule": "CSC(NC(=O)c1ccccc1)[N+](=O)[O-]", "product": "CS[C-](NC(=O)c1ccccc1)[N+](=O)[O-]", "deprotonation_enthalpy_kj_per_mol": 1420}
{"substituent": "formyl", "molecule": "CSC(C=O)NC(=O)c1ccccc1", "product": "CS[C-](C=O)NC(=O)c1ccccc1", "deprotonation_enthalpy_kj_per_mol": 1430}
{"substituent": "acetyl", "molecule": "CSC(NC(=O)c1ccccc1)C(C)=O", "product": "CS[C-](NC(=O)c1ccccc1)C(C)=O", "deprotonation_enthalpy_kj_per_mol": 1446}
{"substituent": "cyano", "molecule": "CSC(C#N)NC(=O)c1ccccc1", "product": "CS[C-](C#N)NC(=O)c1ccccc1", "deprotonation_enthalpy_kj_per_mol": 1452}
{"substituent": "carboxy", "molecule": "CSC(NC(=O)c1ccccc1)C(=O)O", "product": "CS[C-](NC(=O)c1ccccc1)C(=O)O", "deprotonation_enthalpy_kj_per_mol": 1455}
{"substituent": "methylsulfonyl", "molecule": "CSC(NC(=O)c1ccccc1)S(C)(=O)=O", "product": "CS[C-](NC(=O)c1ccccc1)S(C)(=O)=O", "deprotonation_enthalpy_kj_per_mol": 1457}
{"substituent": "methoxycarbonyl", "molecule": "COC(=O)C(NC(=O)c1ccccc1)SC", "product": "COC(=O)[C-](NC(=O)c1ccccc1)SC", "deprotonation_enthalpy_kj_per_mol": 1462}
{"substituent": "carbamoyl", "molecule": "CSC(NC(=O)c1ccccc1)C(N)=O", "product": "CS[C-](NC(=O)c1ccccc1)C(N)=O", "deprotonation_enthalpy_kj_per_mol": 1476}